# Conformers (computed, gas phase, atoms numbered as in the SMILES, hydrogens last, from a machine-learned potential, ±0.1 kcal/mol)

## NC(=O)NN(B(O)O)c1cccc(F)c1

| conformer | shape | relative energy (kcal/mol) |
| --- | --- | --- |
| 1 | H16-N1-C2-O3 -13°; N1-C2-N4-N5 -26°; C2-N4-N5-B6 116°; N4-N5-B6-O7 177°; N5-B6-O7-H19 -180° | 0.00 |
| 2 | H16-N1-C2-O3 169°; N1-C2-N4-N5 26°; C2-N4-N5-B6 -128°; N4-N5-B6-O7 14°; N5-B6-O7-H19 -1° | 3.52 |
| 3 | H16-N1-C2-O3 -10°; N1-C2-N4-N5 -175°; C2-N4-N5-B6 -63°; N4-N5-B6-O7 15°; N5-B6-O7-H19 29°; hydrogen bond O7-H···O3 1.88 Å | 4.65 |
| 4 | H16-N1-C2-O3 14°; N1-C2-N4-N5 -168°; C2-N4-N5-B6 61°; N4-N5-B6-O7 -166°; N5-B6-O7-H19 -180° | 7.14 |

## NC(=O)NN[C@H]1CCC[C@H](OCc2cn[nH]n2)N1

| conformer | shape | relative energy (kcal/mol) |
| --- | --- | --- |
| 1 | H19-N1-C2-O3 150°; N1-C2-N4-N5 -12°; C2-N4-N5-C6 98°; N4-N5-C6-C7 -176°; C9-C10-O11-C12 159°; hydrogen bond N1-H···N18 2.22 Å; hydrogen bond N16-H···O3 1.98 Å; hydrogen bond N18-H···N17 2.07 Å | 0.00 |
| 2 | H19-N1-C2-O3 17°; N1-C2-N4-N5 -12°; C2-N4-N5-C6 -93°; N4-N5-C6-C7 180°; C9-C10-O11-C12 96°; N5 on C6 equatorial; O11 on C10 axial | 2.58 |
| 3 | H19-N1-C2-O3 13°; N1-C2-N4-N5 -170°; C2-N4-N5-C6 -97°; N4-N5-C6-C7 -72°; C9-C10-O11-C12 70°; N5 on C6 equatorial; O11 on C10 axial | 2.91 |
| 4 | H19-N1-C2-O3 14°; N1-C2-N4-N5 -168°; C2-N4-N5-C6 -104°; N4-N5-C6-C7 63°; C9-C10-O11-C12 85°; N5 on C6 equatorial; O11 on C10 axial | 3.28 |
| 5 | H19-N1-C2-O3 14°; N1-C2-N4-N5 -18°; C2-N4-N5-C6 -91°; N4-N5-C6-C7 -158°; C9-C10-O11-C12 167°; hydrogen bond N16-H···O3 1.99 Å; hydrogen bond N18-H···N17 1.97 Å | 4.91 |